# Geometry of N[C@H](Br)C(=O)OCBr, C3H5Br2NO2, computed (gas phase, Å, at the energy minimum)

Rotational constants (GHz): 2.687, 0.322, 0.301

13
C3H5Br2NO2
N 0.7256 1.0522 1.9898
C 0.5021 1.1348 0.6188
Br -0.7960 2.5890 0.0379
C -0.1632 -0.1222 0.1191
O -0.8678 -0.8195 0.7910
O 0.1314 -0.3411 -1.1785
C -0.4863 -1.4658 -1.7517
Br 0.5267 -3.0807 -1.4049
H 1.0743 1.9049 2.3965
H -0.0774 0.6987 2.4902
H 1.3890 1.3893 0.0536
H -0.4828 -1.3152 -2.8215
H -1.4754 -1.6244 -1.3403